Effects of one substituent (computed, isolated molecules, 298.15 K, ±2 kJ/mol):

Bond dissociation enthalpy:

{"substituent": "hydroxymethyl", "molecule": "CC(CCO)C(N)=O", "product": "C[C](CCO)C(N)=O + [H]", "bond_dissociation_enthalpy_kj_per_mol": 381.2}
{"substituent": "isopropyl", "molecule": "CC(C)CC(C)C(N)=O", "product": "C[C](CC(C)C)C(N)=O + [H]", "bond_dissociation_enthalpy_kj_per_mol": 381.3}
{"substituent": "nitro", "molecule": "CC(C[N+](=O)[O-])C(N)=O", "product": "C[C](C[N+](=O)[O-])C(N)=O + [H]", "bond_dissociation_enthalpy_kj_per_mol": 390.0}
{"substituent": "H", "molecule": "CC(C)C(N)=O", "product": "C[C](C)C(N)=O + [H]", "bond_dissociation_enthalpy_kj_per_mol": 381.5}
{"substituent": "bromo", "molecule": "CC(CBr)C(N)=O", "product": "C[C](CBr)C(N)=O + [H]", "bond_dissociation_enthalpy_kj_per_mol": 379.3}
{"substituent": "methylsulfonyl", "molecule": "CC(CS(C)(=O)=O)C(N)=O", "product": "C[C](CS(C)(=O)=O)C(N)=O + [H]", "bond_dissociation_enthalpy_kj_per_mol": 378.8}
{"substituent": "mercapto", "molecule": "CC(CS)C(N)=O", "product": "C[C](CS)C(N)=O + [H]", "bond_dissociation_enthalpy_kj_per_mol": 381.5}
{"substituent": "chloro", "molecule": "CC(CCl)C(N)=O", "product": "C[C](CCl)C(N)=O + [H]", "bond_dissociation_enthalpy_kj_per_mol": 385.9}
{"substituent": "vinyl", "molecule": "C=CCC(C)C(N)=O", "product": "C=CC[C](C)C(N)=O + [H]", "bond_dissociation_enthalpy_kj_per_mol": 383.8}
{"substituent": "carboxy", "molecule": "CC(CC(=O)O)C(N)=O", "product": "C[C](CC(=O)O)C(N)=O + [H]", "bond_dissociation_enthalpy_kj_per_mol": 384.0}
{"substituent": "fluoro", "molecule": "CC(CF)C(N)=O", "product": "C[C](CF)C(N)=O + [H]", "bond_dissociation_enthalpy_kj_per_mol": 391.9}
{"substituent": "dimethylamino", "molecule": "CC(CN(C)C)C(N)=O", "product": "C[C](CN(C)C)C(N)=O + [H]", "bond_dissociation_enthalpy_kj_per_mol": 381.0}

{"substituent": "methoxy", "molecule": "COCOc1cccc(C(=O)OC)c1", "product": "COC[O] + COC(=O)c1c[c]ccc1", "bond_dissociation_enthalpy_kj_per_mol": 421.3}
{"substituent": "H", "molecule": "COC(=O)c1cccc(OC)c1", "product": "COC(=O)c1c[c]ccc1 + C[O]", "bond_dissociation_enthalpy_kj_per_mol": 428.7}
{"substituent": "formyl", "molecule": "COC(=O)c1cccc(OCC=O)c1", "product": "COC(=O)c1c[c]ccc1 + [O]CC=O", "bond_dissociation_enthalpy_kj_per_mol": 424.8}
{"substituent": "methyl", "molecule": "CCOc1cccc(C(=O)OC)c1", "product": "CC[O] + COC(=O)c1c[c]ccc1", "bond_dissociation_enthalpy_kj_per_mol": 430.1}
{"substituent": "dimethylamino", "molecule": "COC(=O)c1cccc(OCN(C)C)c1", "product": "COC(=O)c1c[c]ccc1 + CN(C)C[O]", "bond_dissociation_enthalpy_kj_per_mol": 426.9}
{"substituent": "methylsulfonyl", "molecule": "COC(=O)c1cccc(OCS(C)(=O)=O)c1", "product": "COC(=O)c1c[c]ccc1 + CS(=O)(=O)C[O]", "bond_dissociation_enthalpy_kj_per_mol": 427.0}
{"substituent": "methylthio", "molecule": "COC(=O)c1cccc(OCSC)c1", "product": "COC(=O)c1c[c]ccc1 + CSC[O]", "bond_dissociation_enthalpy_kj_per_mol": 418.6}
{"substituent": "bromo", "molecule": "COC(=O)c1cccc(OCBr)c1", "product": "COC(=O)c1c[c]ccc1 + [O]CBr", "bond_dissociation_enthalpy_kj_per_mol": 419.7}
{"substituent": "carboxy", "molecule": "COC(=O)c1cccc(OCC(=O)O)c1", "product": "COC(=O)c1c[c]ccc1 + [O]CC(=O)O", "bond_dissociation_enthalpy_kj_per_mol": 427.9}
{"substituent": "methoxycarbonyl", "molecule": "COC(=O)COc1cccc(C(=O)OC)c1", "product": "COC(=O)C[O] + COC(=O)c1c[c]ccc1", "bond_dissociation_enthalpy_kj_per_mol": 431.7}
{"substituent": "hydroxymethyl", "molecule": "COC(=O)c1cccc(OCCO)c1", "product": "COC(=O)c1c[c]ccc1 + [O]CCO", "bond_dissociation_enthalpy_kj_per_mol": 429.7}
{"substituent": "acetyl", "molecule": "COC(=O)c1cccc(OCC(C)=O)c1", "product": "COC(=O)c1c[c]ccc1 + CC(=O)C[O]", "bond_dissociation_enthalpy_kj_per_mol": 423.5}

Deprotonation enthalpy:

{"substituent": "methylthio", "molecule": "CSCC(=O)Nc1cccc(O)c1", "product": "CS[CH-]C(=O)Nc1cccc(O)c1", "deprotonation_enthalpy_kj_per_mol": 1475.8}
{"substituent": "methyl", "molecule": "CCC(=O)Nc1cccc(O)c1", "product": "C[CH-]C(=O)Nc1cccc(O)c1", "deprotonation_enthalpy_kj_per_mol": 1528.7}
{"substituent": "aminomethyl", "molecule": "NCCC(=O)Nc1cccc(O)c1", "product": "NC[CH-]C(=O)Nc1cccc(O)c1", "deprotonation_enthalpy_kj_per_mol": 1527.1}
{"substituent": "ethynyl", "molecule": "C#CCC(=O)Nc1cccc(O)c1", "product": "C#C[CH-]C(=O)Nc1cccc(O)c1", "deprotonation_enthalpy_kj_per_mol": 1449.2}
{"substituent": "amino", "molecule": "NCC(=O)Nc1cccc(O)c1", "product": "N[CH-]C(=O)Nc1cccc(O)c1", "deprotonation_enthalpy_kj_per_mol": 1533.2}
{"substituent": "acetyl", "molecule": "CC(=O)CC(=O)Nc1cccc(O)c1", "product": "CC(=O)[CH-]C(=O)Nc1cccc(O)c1", "deprotonation_enthalpy_kj_per_mol": 1385.3}
{"substituent": "methoxycarbonyl", "molecule": "COC(=O)CC(=O)Nc1cccc(O)c1", "product": "COC(=O)[CH-]C(=O)Nc1cccc(O)c1", "deprotonation_enthalpy_kj_per_mol": 1404.0}
{"substituent": "nitro", "molecule": "O=C(C[N+](=O)[O-])Nc1cccc(O)c1", "product": "O=C([CH-][N+](=O)[O-])Nc1cccc(O)c1", "deprotonation_enthalpy_kj_per_mol": 1353.3}
{"substituent": "fluoro", "molecule": "O=C(CF)Nc1cccc(O)c1", "product": "O=C([CH-]F)Nc1cccc(O)c1", "deprotonation_enthalpy_kj_per_mol": 1527.2}
{"substituent": "cyclopropyl", "molecule": "O=C(CC1CC1)Nc1cccc(O)c1", "product": "O=C([CH-]C1CC1)Nc1cccc(O)c1", "deprotonation_enthalpy_kj_per_mol": 1520.9}
{"substituent": "bromo", "molecule": "O=C(CBr)Nc1cccc(O)c1", "product": "O=C([CH-]Br)Nc1cccc(O)c1", "deprotonation_enthalpy_kj_per_mol": 1488.0}
{"substituent": "ethyl", "molecule": "CCCC(=O)Nc1cccc(O)c1", "product": "CC[CH-]C(=O)Nc1cccc(O)c1", "deprotonation_enthalpy_kj_per_mol": 1524.2}